**Effects of one substituent (computed, isolated molecules, 298.15 K, machine-learned potential, ±0.5 kcal/mol)**

**Bond dissociation enthalpy**

| substituent | molecule | product | bond dissociation enthalpy (kcal/mol) |
| --- | --- | --- | --- |
| tert-butyl | CC(C)(C)C(C)(C)CC(N)=O | C[C](C)C(C)(C)C + [CH2]C(N)=O | 80.1 |
| hydroxymethyl | CC(C)(CO)CC(N)=O | C[C](C)CO + [CH2]C(N)=O | 86.2 |
| acetyl | CC(=O)C(C)(C)CC(N)=O | C[C](C)C(C)=O + [CH2]C(N)=O | 76.1 |
| H | CC(C)CC(N)=O | C[CH]C + [CH2]C(N)=O | 85.0 |
| cyano | CC(C)(C#N)CC(N)=O | C[C](C)C#N + [CH2]C(N)=O | 76.2 |
| benzyl | CC(C)(CC(N)=O)Cc1ccccc1 | C[C](C)Cc1ccccc1 + [CH2]C(N)=O | 84.2 |
| fluoro | CC(C)(F)CC(N)=O | C[C](C)F + [CH2]C(N)=O | 87.7 |
| cyclopropyl | CC(C)(CC(N)=O)C1CC1 | C[C](C)C1CC1 + [CH2]C(N)=O | 81.2 |

**Deprotonation enthalpy**

| substituent | molecule | product | deprotonation enthalpy (kcal/mol) |
| --- | --- | --- | --- |
| methoxy | CNC(=O)NCOC | C[N-]C(=O)NCOC | 357.6 |
| phenyl | CNC(=O)NCc1ccccc1 | C[N-]C(=O)NCc1ccccc1 | 358.1 |
| formyl | CNC(=O)NCC=O | C[N-]C(=O)NCC=O | 354.7 |
| dimethylamino | CNC(=O)NCN(C)C | C[N-]C(=O)NCN(C)C | 359.1 |
| hydroxy | CNC(=O)NCO | C[N-]C(=O)NCO | 355.3 |
| methyl | CCNC(=O)NC | CCNC(=O)[N-]C | 362.1 |
| aminomethyl | CNC(=O)NCCN | C[N-]C(=O)NCCN | 359.2 |
| cyclopropyl | CNC(=O)NCC1CC1 | C[N-]C(=O)NCC1CC1 | 361.4 |

**Hydrogenation of the C=C bond with [H][H]**

| substituent | molecule | product | reaction enthalpy (kcal/mol) |
| --- | --- | --- | --- |
| amino | NC1C=CC=C1 | NC1C=CCC1 | -27.3 |
| propynyl | CC#CC1C=CC=C1 | CC#CC1C=CCC1 | -26.0 |
| cyclopropyl | C1=CC(C2CC2)C=C1 | C1=CC(C2CC2)CC1 | -25.1 |
| difluoromethyl | FC(F)C1C=CC=C1 | FC(F)C1C=CCC1 | -25.3 |
| aminomethyl | NCC1C=CC=C1 | NCC1C=CCC1 | -24.7 |
| 4-pyridyl | C1=CC(c2ccncc2)C=C1 | C1=CC(c2ccncc2)CC1 | -25.4 |
| mercapto | SC1C=CC=C1 | SC1C=CCC1 | -25.9 |
| nitro | O=[N+]([O-])C1C=CC=C1 | O=[N+]([O-])C1C=CCC1 | -31.3 |